Computed bonds broken and formed (isolated molecules, 298.15 K, bond dissociation enthalpies in kcal/mol, from a machine-learned potential, ±0.5 kcal/mol)

CC(=O)NC=CN + ClCl (chlorine) -> Cl (hydrogen chloride) + NC=CNC(=O)CCl
Broken: H-C in CC(=O)NC=CN 97.5, Cl-Cl in ClCl (chlorine) 57.8
Formed: H-Cl in Cl (hydrogen chloride) 103.0, C-Cl in NC=CNC(=O)CCl 78.2
ΔH = 155.3 - 181.2 = -25.9 kcal/mol

O=C1CC1c1cccs1 + Cl (hydrogen chloride) -> O=C1CC1c1ccc(Cl)s1 + [H][H] (hydrogen)
Broken: C-H in O=C1CC1c1cccs1 117.3, Cl-H in Cl (hydrogen chloride) 103.0
Formed: C-Cl in O=C1CC1c1ccc(Cl)s1 97.5, H-H in [H][H] (hydrogen) 104.1
ΔH = 220.3 - 201.6 = 18.7 kcal/mol

C=CC(SC=CC(F)(F)F)c1ccco1 + ClCl (chlorine) -> C=CC(SC=CC(F)(F)F)c1occc1Cl + Cl (hydrogen chloride)
Broken: C-H in C=CC(SC=CC(F)(F)F)c1ccco1 120.2, Cl-Cl in ClCl (chlorine) 57.8
Formed: C-Cl in C=CC(SC=CC(F)(F)F)c1occc1Cl 101.4, H-Cl in Cl (hydrogen chloride) 103.0
ΔH = 178.0 - 204.4 = -26.4 kcal/mol

CN(C)C=Cc1ccccc1 + Cl (hydrogen chloride) -> CN(C)C=Cc1ccccc1Cl + [H][H] (hydrogen)
Broken: C-H in CN(C)C=Cc1ccccc1 112.6, Cl-H in Cl (hydrogen chloride) 103.0
Formed: C-Cl in CN(C)C=Cc1ccccc1Cl 97.4, H-H in [H][H] (hydrogen) 104.1
ΔH = 215.6 - 201.5 = 14.1 kcal/mol